Reaction thermochemistry (computed, gas phase, 298.15 K, ±0.6 kcal/mol)

{"reaction": "CN(C)C=CS + Cl = CN(C)C(Cl)CS", "type": "addition of hydrogen chloride to the C=C bond", "reaction_enthalpy_kcal_per_mol": -16.0, "gibbs_energy_of_reaction_kcal_per_mol": -5.1}
{"reaction": "CC(C)(C)COc1ccccc1 + C = CC(C)C + CCOc1ccccc1", "type": "exchange of groups with methane", "reaction_enthalpy_kcal_per_mol": 5.4, "gibbs_energy_of_reaction_kcal_per_mol": 3.3}